Computed bond dissociation enthalpies (isolated molecules, 298.15 K, ±0.02 eV):

**CSc1cnc[nH]1**

bond	radicals formed	bond dissociation enthalpy (eV)
C-H	CSc1[c]nc[nH]1 + hydrogen atom, [H]	5.108
C-H	CSc1cn[c][nH]1 + hydrogen atom, [H]	5.061
C-H	[CH2]Sc1cnc[nH]1 + hydrogen atom, [H]	4.050
C-S	C[S] + [c]1cnc[nH]1	4.006
N-H	CSC1=CN=C[N]1 + hydrogen atom, [H]	3.763
C-S	methyl radical, [CH3] + [S]c1cnc[nH]1	2.516

**C#Cc1cocc1N**

bond	radicals formed	bond dissociation enthalpy (eV)
C-C	[C]#C + Nc1[c]coc1	6.428
C-H	[C]#Cc1cocc1N + hydrogen atom, [H]	5.517
C-H	C#Cc1co[c]c1N + hydrogen atom, [H]	5.249
C-H	C#Cc1[c]occ1N + hydrogen atom, [H]	5.209
C-N	C#Cc1[c]coc1 + amino radical, [NH2]	4.741
N-H	C#Cc1cocc1[NH] + hydrogen atom, [H]	3.802